Computed reaction energies (gas phase, 298.15 K, ±0.6 kcal/mol)

reaction: type | ΔH (kcal/mol)
- CSC1NCCCO1 + chlorine (ClCl) = CSC1NCC(Cl)CO1 + hydrogen chloride (Cl): chlorination of a saturated carbon | -31.1
- CSC1NCCCO1 + hydrogen peroxide (OO) = CS(=O)C1NCCCO1 + water (O): oxidation of the sulfur atom with hydrogen peroxide | -51.2
- CSC1NCCCO1 + chlorine (ClCl) = CSC1NCCC(Cl)O1 + hydrogen chloride (Cl): chlorination of a saturated carbon | -33.6
- Oc1ccc(F)s1 + chlorine (ClCl) = Oc1sc(F)cc1Cl + hydrogen chloride (Cl): chlorination of the aromatic ring | -28.4
- Oc1ccc(F)s1 + nitric acid (O[N+](=O)[O-]) = O=[N+]([O-])c1cc(O)sc1F + water (O): nitration of the aromatic ring with nitric acid | -24.8
- Oc1ccc(F)s1 + chlorine (ClCl) = Oc1cc(Cl)c(F)s1 + hydrogen chloride (Cl): chlorination of the aromatic ring | -25.7
- Oc1ccc(F)s1 + nitric acid (O[N+](=O)[O-]) = O=[N+]([O-])c1cc(F)sc1O + water (O): nitration of the aromatic ring with nitric acid | -34.9
- F[SiH2]OCCCl + methane (C) = chloroethane (CCCl) + CO[SiH2]F: exchange of groups with methane | 4.7
- F[SiH2]OCCCl + chlorine (ClCl) = F[SiH2]OCC(Cl)Cl + hydrogen chloride (Cl): chlorination of a saturated carbon | -26.7
- F[SiH2]OCCCl + methane (C) = CCO[SiH2]F + chloromethane (CCl): exchange of groups with methane | 3.5
- F[SiH2]OCCCl + chlorine (ClCl) = F[SiH2]OC(Cl)CCl + hydrogen chloride (Cl): chlorination of a saturated carbon | -30.7
- F[SiH2]OCCCl + water (O) = OCCO[SiH2]F + hydrogen chloride (Cl): exchange of chlorine for hydroxyl | 4.0
- F[SiH2]OCCCl = C=CO[SiH2]F + hydrogen chloride (Cl): loss of hydrogen chloride | 11.9
- COCCC(=O)N(C)C + methane (C) = CCC(=O)N(C)C + dimethyl ether (COC): exchange of groups with methane | 5.7
- COCCC(=O)N(C)C + water (O) = dimethylamine (CNC) + COCCC(=O)O: hydrolysis of the C(=O)-N bond | 6.0
- COCCC(=O)N(C)C + methane (C) = CCCOC + N,N-dimethylformamide (CN(C)C=O): exchange of groups with methane | 5.9
- COCCC(=O)N(C)C + chlorine (ClCl) = COCCC(=O)N(C)CCl + hydrogen chloride (Cl): chlorination of a saturated carbon | -31.7
- COCCC(=O)N(C)C + chlorine (ClCl) = COCC(Cl)C(=O)N(C)C + hydrogen chloride (Cl): chlorination of a saturated carbon | -27.0